**Bond strengths, calculated (isolated molecules, 298.15 K, machine-learned potential, ±2 kJ/mol)**

**N#CC1CCN(S)C(=O)C1**

bond	radicals formed	bond dissociation enthalpy (kJ/mol)
N-S	N#CC1CC[N]C(=O)C1 + [SH] (sulfanyl radical)	290
S-H	N#CC1CCN([S])C(=O)C1 + [H] (hydrogen atom)	319
C-H	N#C[C]1CCN(S)C(=O)C1 + [H] (hydrogen atom)	379
C-H	N#CC1C[CH]N(S)C(=O)C1 + [H] (hydrogen atom)	385
C-H	N#CC1[CH]C(=O)N(S)CC1 + [H] (hydrogen atom)	399
C-H	N#CC1[CH]CN(S)C(=O)C1 + [H] (hydrogen atom)	423
C-C	[C]#N + O=C1C[CH]CCN1S	493

**CP(C)COC=COc1ccccc1**

bond	radicals formed	bond dissociation enthalpy (kJ/mol)
C-O	[CH2]P(C)C + [O]C=COc1ccccc1	209
C-O	CP(C)COC=C[O] + [c]1ccccc1 (phenyl radical)	294
C-P	C[P]C + [CH2]OC=COc1ccccc1	295
C-P	[CH3] (methyl radical) + C[P]COC=COc1ccccc1	315
C-O	[CH]=COCP(C)C + [O]c1ccccc1 (phenoxy radical)	320
C-O	CP(C)C[O] + [CH]=COc1ccccc1	383
C-H	CP(C)[CH]OC=COc1ccccc1 + [H] (hydrogen atom)	388
C-H	[CH2]P(C)COC=COc1ccccc1 + [H] (hydrogen atom)	412
C-H	CP(C)COC=[C]Oc1ccccc1 + [H] (hydrogen atom)	454
C-H	CP(C)CO[C]=COc1ccccc1 + [H] (hydrogen atom)	454
C-H	CP(C)COC=COc1c[c]ccc1 + [H] (hydrogen atom)	471
C-H	CP(C)COC=COc1cc[c]cc1 + [H] (hydrogen atom)	475
C-H	CP(C)COC=COc1[c]cccc1 + [H] (hydrogen atom)	480

**CCc1ccc(C#N)s1**

bond	radicals formed	bond dissociation enthalpy (kJ/mol)
C-C	[CH3] (methyl radical) + [CH2]c1ccc(C#N)s1	312
C-H	C[CH]c1ccc(C#N)s1 + [H] (hydrogen atom)	348
C-H	[CH2]Cc1ccc(C#N)s1 + [H] (hydrogen atom)	426
C-C	[CH2]C (ethyl radical) + N#Cc1cc[c]s1	453
C-H	CCc1[c]cc(C#N)s1 + [H] (hydrogen atom)	486
C-H	CCc1c[c]c(C#N)s1 + [H] (hydrogen atom)	489
C-C	CCc1cc[c]s1 + [C]#N	576

**CC(C)(C)CS(C)(=O)=O**

bond	radicals formed	bond dissociation enthalpy (kJ/mol)
C-S	CC(C)(C)C[S](=O)=O + [CH3] (methyl radical)	294
C-S	[CH2]C(C)(C)C + C[S](=O)=O	297
C-C	[CH3] (methyl radical) + C[C](C)CS(C)(=O)=O	350
C-C	C[C](C)C (tert-butyl radical) + [CH2]S(C)(=O)=O	370
C-H	CC(C)(C)[CH]S(C)(=O)=O + [H] (hydrogen atom)	417
C-H	[CH2]C(C)(C)CS(C)(=O)=O + [H] (hydrogen atom)	429
C-H	[CH2]S(=O)(=O)CC(C)(C)C + [H] (hydrogen atom)	438

**[N-]=[N+]=Cc1cccs1**

bond	radicals formed	bond dissociation enthalpy (kJ/mol)
C-H	[N-]=[N+]=[C]c1cccs1 + [H] (hydrogen atom)	372
C-C	[CH]=[N+]=[N-] + [c]1cccs1	448
C-H	[N-]=[N+]=Cc1c[c]cs1 + [H] (hydrogen atom)	483
C-H	[N-]=[N+]=Cc1[c]ccs1 + [H] (hydrogen atom)	486
C-H	[N-]=[N+]=Cc1cc[c]s1 + [H] (hydrogen atom)	495

**NCCC1CC1**

bond	radicals formed	bond dissociation enthalpy (kJ/mol)
C-C	[CH2]N + [CH2]C1CC1	332
C-N	[NH2] (amino radical) + [CH2]CC1CC1	358
C-H	N[CH]CC1CC1 + [H] (hydrogen atom)	383
C-H	NC[CH]C1CC1 + [H] (hydrogen atom)	407
C-C	[CH2]CN + [CH]1CC1	413
N-H	[NH]CCC1CC1 + [H] (hydrogen atom)	416
C-H	NCC[C]1CC1 + [H] (hydrogen atom)	444
C-H	NCCC1[CH]C1 + [H] (hydrogen atom)	456